## Reaction thermochemistry, computed (isolated molecules, 298.15 K, machine-learned potential, ±0.6 kcal/mol)

reaction: type | ΔH (kcal/mol) | ΔG (kcal/mol)
CC(=O)ONCC(N)=O + ClCl ⇌ CC(=O)ONC(Cl)C(N)=O + Cl: chlorination of a saturated carbon | -27.1 | -26.1
CC(=O)ONCC(N)=O + O ⇌ CC(=O)ONCC(=O)O + N: hydrolysis of the C(=O)-N bond | 3.3 | 3.5